**Isomers, computed (gas phase, 298.15 K)**

C5H10O3 (±0.18 kcal/mol)

isomer,ΔH relative to the lowest isomer listed (kcal/mol)
COCC/C(O)=C\O,4.2
COCC/C(O)=C/O,0.0

C12H24N2O2S2 (±0.3 kcal/mol)

isomer,ΔH relative to the lowest isomer listed (kcal/mol)
CS(=O)(=O)[C@H]1CCCC[C@@H]1CN[C@@H]1NCCCS1,1.6
CS(=O)(=O)[C@H]1CCCC[C@@H]1CN[C@H]1NCCCS1,0.5
CS(=O)(=O)[C@H]1CCCC[C@H]1CN[C@H]1NCCCS1,0.0

C13H16F3N3O4S (±0.3 kcal/mol)

isomer,ΔH relative to the lowest isomer listed (kcal/mol)
CS(=O)(=O)[C@H]1CN[C@](Cc2ccncn2)(OC(F)(F)F)[C@@H](C=O)C1,3.4
CS(=O)(=O)[C@H]1CN[C@](Cc2ccncn2)(OC(F)(F)F)[C@H](C=O)C1,1.7
CS(=O)(=O)[C@H]1CN[C@@](Cc2ccncn2)(OC(F)(F)F)[C@H](C=O)C1,0.9
CS(=O)(=O)[C@H]1CN[C@@](Cc2ccncn2)(OC(F)(F)F)[C@@H](C=O)C1,0.0

C5H7NO (±0.17 kcal/mol)

isomer,ΔH relative to the lowest isomer listed (kcal/mol)
CC#C[C@H]1N[C@H]1O,0.7
CC#C[C@H]1N[C@@H]1O,0.0

C6H10O4Si (±0.2 kcal/mol)

isomer,ΔH relative to the lowest isomer listed (kcal/mol)
COC(=O)[C@H]1C(=O)OC[C@H]1[SiH3],1.0
COC(=O)[C@H]1C(=O)OC[C@@H]1[SiH3],0.0

C9H13NO3 (±0.2 kcal/mol)

isomer,ΔH relative to the lowest isomer listed (kcal/mol)
C=CC[C@H](C=C)OC/C=C\[N+](=O)[O-],1.6
C=CC[C@H](C=C)OC/C=C/[N+](=O)[O-],0.0

C7H12NO3P (±0.2 kcal/mol)

isomer,ΔH relative to the lowest isomer listed (kcal/mol)
CP(C)[C@H]1CC[C@H]([N+](=O)[O-])C1=O,0.0
CP(C)[C@H]1CC[C@@H]([N+](=O)[O-])C1=O,0.0

C7H8F2O2 (±0.5 kcal/mol)

isomer,ΔH relative to the lowest isomer listed (kcal/mol)
C#CCC(=O)C[C@H](O)C(F)F,26.6
CC#CCC(=O)[C@H](O)C(F)F,25.3
O[C@H](CC(F)F)c1ccco1,0.0